**Computed effects of one substituent (isolated molecules, 298.15 K, ±2 kJ/mol)**

**Bond dissociation enthalpy**

{"substituent": "vinyl", "molecule": "C=CCC(=O)NCC#N", "product": "C=C[CH]C(=O)NCC#N + [H]", "bond_dissociation_enthalpy_kj_per_mol": 353}
{"substituent": "hydroxy", "molecule": "N#CCNC(=O)CO", "product": "N#CCNC(=O)[CH]O + [H]", "bond_dissociation_enthalpy_kj_per_mol": 355}
{"substituent": "mercapto", "molecule": "N#CCNC(=O)CS", "product": "N#CCNC(=O)[CH]S + [H]", "bond_dissociation_enthalpy_kj_per_mol": 360}
{"substituent": "acetamido", "molecule": "CC(=O)NCC(=O)NCC#N", "product": "CC(=O)N[CH]C(=O)NCC#N + [H]", "bond_dissociation_enthalpy_kj_per_mol": 362}
{"substituent": "ethynyl", "molecule": "C#CCC(=O)NCC#N", "product": "C#C[CH]C(=O)NCC#N + [H]", "bond_dissociation_enthalpy_kj_per_mol": 363}
{"substituent": "amino", "molecule": "N#CCNC(=O)CN", "product": "N#CCNC(=O)[CH]N + [H]", "bond_dissociation_enthalpy_kj_per_mol": 364}
{"substituent": "methoxy", "molecule": "COCC(=O)NCC#N", "product": "CO[CH]C(=O)NCC#N + [H]", "bond_dissociation_enthalpy_kj_per_mol": 372}
{"substituent": "phenyl", "molecule": "N#CCNC(=O)Cc1ccccc1", "product": "N#CCNC(=O)[CH]c1ccccc1 + [H]", "bond_dissociation_enthalpy_kj_per_mol": 373}
{"substituent": "dimethylamino", "molecule": "CN(C)CC(=O)NCC#N", "product": "CN(C)[CH]C(=O)NCC#N + [H]", "bond_dissociation_enthalpy_kj_per_mol": 374}
{"substituent": "methylthio", "molecule": "CSCC(=O)NCC#N", "product": "CS[CH]C(=O)NCC#N + [H]", "bond_dissociation_enthalpy_kj_per_mol": 375}
{"substituent": "formyl", "molecule": "N#CCNC(=O)CC=O", "product": "N#CCNC(=O)[CH]C=O + [H]", "bond_dissociation_enthalpy_kj_per_mol": 379}
{"substituent": "acetyl", "molecule": "CC(=O)CC(=O)NCC#N", "product": "CC(=O)[CH]C(=O)NCC#N + [H]", "bond_dissociation_enthalpy_kj_per_mol": 382}
{"substituent": "cyclopropyl", "molecule": "N#CCNC(=O)CC1CC1", "product": "N#CCNC(=O)[CH]C1CC1 + [H]", "bond_dissociation_enthalpy_kj_per_mol": 383}
{"substituent": "cyano", "molecule": "N#CCNC(=O)CC#N", "product": "N#C[CH]C(=O)NCC#N + [H]", "bond_dissociation_enthalpy_kj_per_mol": 384}
{"substituent": "acetoxy", "molecule": "CC(=O)OCC(=O)NCC#N", "product": "CC(=O)O[CH]C(=O)NCC#N + [H]", "bond_dissociation_enthalpy_kj_per_mol": 388}
{"substituent": "chloro", "molecule": "N#CCNC(=O)CCl", "product": "N#CCNC(=O)[CH]Cl + [H]", "bond_dissociation_enthalpy_kj_per_mol": 390}
{"substituent": "methoxycarbonyl", "molecule": "COC(=O)CC(=O)NCC#N", "product": "COC(=O)[CH]C(=O)NCC#N + [H]", "bond_dissociation_enthalpy_kj_per_mol": 390}
{"substituent": "carboxy", "molecule": "N#CCNC(=O)CC(=O)O", "product": "N#CCNC(=O)[CH]C(=O)O + [H]", "bond_dissociation_enthalpy_kj_per_mol": 390}
{"substituent": "methyl", "molecule": "CCC(=O)NCC#N", "product": "C[CH]C(=O)NCC#N + [H]", "bond_dissociation_enthalpy_kj_per_mol": 391}
{"substituent": "bromo", "molecule": "N#CCNC(=O)CBr", "product": "N#CCNC(=O)[CH]Br + [H]", "bond_dissociation_enthalpy_kj_per_mol": 394}
{"substituent": "ethyl", "molecule": "CCCC(=O)NCC#N", "product": "CC[CH]C(=O)NCC#N + [H]", "bond_dissociation_enthalpy_kj_per_mol": 395}
{"substituent": "carbamoyl", "molecule": "N#CCNC(=O)CC(N)=O", "product": "N#CCNC(=O)[CH]C(N)=O + [H]", "bond_dissociation_enthalpy_kj_per_mol": 396}
{"substituent": "isopropyl", "molecule": "CC(C)CC(=O)NCC#N", "product": "CC(C)[CH]C(=O)NCC#N + [H]", "bond_dissociation_enthalpy_kj_per_mol": 396}
{"substituent": "tert-butyl", "molecule": "CC(C)(C)CC(=O)NCC#N", "product": "CC(C)(C)[CH]C(=O)NCC#N + [H]", "bond_dissociation_enthalpy_kj_per_mol": 399}
{"substituent": "fluoro", "molecule": "N#CCNC(=O)CF", "product": "N#CCNC(=O)[CH]F + [H]", "bond_dissociation_enthalpy_kj_per_mol": 399}
{"substituent": "benzyl", "molecule": "N#CCNC(=O)CCc1ccccc1", "product": "N#CCNC(=O)[CH]Cc1ccccc1 + [H]", "bond_dissociation_enthalpy_kj_per_mol": 401}
{"substituent": "hydroxymethyl", "molecule": "N#CCNC(=O)CCO", "product": "N#CCNC(=O)[CH]CO + [H]", "bond_dissociation_enthalpy_kj_per_mol": 403}
{"substituent": "aminomethyl", "molecule": "N#CCNC(=O)CCN", "product": "N#CCNC(=O)[CH]CN + [H]", "bond_dissociation_enthalpy_kj_per_mol": 403}
{"substituent": "nitro", "molecule": "N#CCNC(=O)C[N+](=O)[O-]", "product": "N#CCNC(=O)[CH][N+](=O)[O-] + [H]", "bond_dissociation_enthalpy_kj_per_mol": 403}
{"substituent": "trimethylsilyl", "molecule": "C[Si](C)(C)CC(=O)NCC#N", "product": "C[Si](C)(C)[CH]C(=O)NCC#N + [H]", "bond_dissociation_enthalpy_kj_per_mol": 406}
{"substituent": "H", "molecule": "CC(=O)NCC#N", "product": "[CH2]C(=O)NCC#N + [H]", "bond_dissociation_enthalpy_kj_per_mol": 413}
{"substituent": "methylsulfonyl", "molecule": "CS(=O)(=O)CC(=O)NCC#N", "product": "CS(=O)(=O)[CH]C(=O)NCC#N + [H]", "bond_dissociation_enthalpy_kj_per_mol": 422}
{"substituent": "trifluoromethyl", "molecule": "N#CCNC(=O)CC(F)(F)F", "product": "N#CCNC(=O)[CH]C(F)(F)F + [H]", "bond_dissociation_enthalpy_kj_per_mol": 426}

{"substituent": "vinyl", "molecule": "C=CCC(N)COC", "product": "[CH2]C=C + COC[CH]N", "bond_dissociation_enthalpy_kj_per_mol": 286}
{"substituent": "phenyl", "molecule": "COCC(N)Cc1ccccc1", "product": "COC[CH]N + [CH2]c1ccccc1", "bond_dissociation_enthalpy_kj_per_mol": 301}
{"substituent": "ethynyl", "molecule": "C#CCC(N)COC", "product": "C#C[CH2] + COC[CH]N", "bond_dissociation_enthalpy_kj_per_mol": 305}
{"substituent": "dimethylamino", "molecule": "COCC(N)CN(C)C", "product": "COC[CH]N + [CH2]N(C)C", "bond_dissociation_enthalpy_kj_per_mol": 313}
{"substituent": "methylthio", "molecule": "COCC(N)CSC", "product": "COC[CH]N + [CH2]SC", "bond_dissociation_enthalpy_kj_per_mol": 317}
{"substituent": "amino", "molecule": "COCC(N)CN", "product": "COC[CH]N + [CH2]N", "bond_dissociation_enthalpy_kj_per_mol": 320}
{"substituent": "formyl", "molecule": "COCC(N)CC=O", "product": "COC[CH]N + [CH2]C=O", "bond_dissociation_enthalpy_kj_per_mol": 321}
{"substituent": "mercapto", "molecule": "COCC(N)CS", "product": "COC[CH]N + [CH2]S", "bond_dissociation_enthalpy_kj_per_mol": 324}
{"substituent": "cyano", "molecule": "COCC(N)CC#N", "product": "COC[CH]N + [CH2]C#N", "bond_dissociation_enthalpy_kj_per_mol": 324}
{"substituent": "acetyl", "molecule": "COCC(N)CC(C)=O", "product": "COC[CH]N + [CH2]C(C)=O", "bond_dissociation_enthalpy_kj_per_mol": 327}
{"substituent": "acetamido", "molecule": "COCC(N)CNC(C)=O", "product": "COC[CH]N + [CH2]NC(C)=O", "bond_dissociation_enthalpy_kj_per_mol": 329}
{"substituent": "cyclopropyl", "molecule": "COCC(N)CC1CC1", "product": "COC[CH]N + [CH2]C1CC1", "bond_dissociation_enthalpy_kj_per_mol": 336}
{"substituent": "methoxy", "molecule": "COCC(N)COC", "product": "[CH2]OC + COC[CH]N", "bond_dissociation_enthalpy_kj_per_mol": 336}
{"substituent": "methoxycarbonyl", "molecule": "COCC(N)CC(=O)OC", "product": "COC[CH]N + [CH2]C(=O)OC", "bond_dissociation_enthalpy_kj_per_mol": 338}
{"substituent": "tert-butyl", "molecule": "COCC(N)CC(C)(C)C", "product": "COC[CH]N + [CH2]C(C)(C)C", "bond_dissociation_enthalpy_kj_per_mol": 339}
{"substituent": "carboxy", "molecule": "COCC(N)CC(=O)O", "product": "COC[CH]N + [CH2]C(=O)O", "bond_dissociation_enthalpy_kj_per_mol": 340}
{"substituent": "ethyl", "molecule": "CCCC(N)COC", "product": "[CH2]CC + COC[CH]N", "bond_dissociation_enthalpy_kj_per_mol": 344}
{"substituent": "hydroxy", "molecule": "COCC(N)CO", "product": "COC[CH]N + [CH2]O", "bond_dissociation_enthalpy_kj_per_mol": 344}
{"substituent": "carbamoyl", "molecule": "COCC(N)CC(N)=O", "product": "COC[CH]N + [CH2]C(N)=O", "bond_dissociation_enthalpy_kj_per_mol": 344}
{"substituent": "methyl", "molecule": "CCC(N)COC", "product": "[CH2]C + COC[CH]N", "bond_dissociation_enthalpy_kj_per_mol": 344}
{"substituent": "chloro", "molecule": "COCC(N)CCl", "product": "COC[CH]N + [CH2]Cl", "bond_dissociation_enthalpy_kj_per_mol": 345}
{"substituent": "isopropyl", "molecule": "COCC(N)CC(C)C", "product": "COC[CH]N + [CH2]C(C)C", "bond_dissociation_enthalpy_kj_per_mol": 346}
{"substituent": "acetoxy", "molecule": "COCC(N)COC(C)=O", "product": "COC[CH]N + [CH2]OC(C)=O", "bond_dissociation_enthalpy_kj_per_mol": 347}
{"substituent": "aminomethyl", "molecule": "COCC(N)CCN", "product": "COC[CH]N + [CH2]CN", "bond_dissociation_enthalpy_kj_per_mol": 349}
{"substituent": "benzyl", "molecule": "COCC(N)CCc1ccccc1", "product": "COC[CH]N + [CH2]Cc1ccccc1", "bond_dissociation_enthalpy_kj_per_mol": 349}
{"substituent": "H", "molecule": "COCC(C)N", "product": "COC[CH]N + [CH3]", "bond_dissociation_enthalpy_kj_per_mol": 350}
{"substituent": "bromo", "molecule": "COCC(N)CBr", "product": "COC[CH]N + [CH2]Br", "bond_dissociation_enthalpy_kj_per_mol": 351}
{"substituent": "nitro", "molecule": "COCC(N)C[N+](=O)[O-]", "product": "COC[CH]N + [CH2][N+](=O)[O-]", "bond_dissociation_enthalpy_kj_per_mol": 353}
{"substituent": "hydroxymethyl", "molecule": "COCC(N)CCO", "product": "COC[CH]N + [CH2]CO", "bond_dissociation_enthalpy_kj_per_mol": 357}
{"substituent": "fluoro", "molecule": "COCC(N)CF", "product": "COC[CH]N + [CH2]F", "bond_dissociation_enthalpy_kj_per_mol": 357}
{"substituent": "trifluoromethyl", "molecule": "COCC(N)CC(F)(F)F", "product": "COC[CH]N + [CH2]C(F)(F)F", "bond_dissociation_enthalpy_kj_per_mol": 360}
{"substituent": "methylsulfonyl", "molecule": "COCC(N)CS(C)(=O)=O", "product": "COC[CH]N + [CH2]S(C)(=O)=O", "bond_dissociation_enthalpy_kj_per_mol": 361}

**Exchange of chlorine for hydroxyl with O**

{"substituent": "nitro", "molecule": "CC(Cl)[N+](=O)[O-]", "product": "CC(O)[N+](=O)[O-] + Cl", "reaction_enthalpy_kj_per_mol": -15}
{"substituent": "acetoxy", "molecule": "CC(=O)OC(C)Cl", "product": "CC(=O)OC(C)O + Cl", "reaction_enthalpy_kj_per_mol": -14}
{"substituent": "fluoro", "molecule": "CC(F)Cl", "product": "CC(O)F + Cl", "reaction_enthalpy_kj_per_mol": -13}
{"substituent": "trifluoromethoxy", "molecule": "CC(Cl)OC(F)(F)F", "product": "CC(O)OC(F)(F)F + Cl", "reaction_enthalpy_kj_per_mol": -12}
{"substituent": "bromo", "molecule": "CC(Cl)Br", "product": "CC(O)Br + Cl", "reaction_enthalpy_kj_per_mol": -4}
{"substituent": "acetamido", "molecule": "CC(=O)NC(C)Cl", "product": "CC(=O)NC(C)O + Cl", "reaction_enthalpy_kj_per_mol": -2}
{"substituent": "phenoxy", "molecule": "CC(Cl)Oc1ccccc1", "product": "CC(O)Oc1ccccc1 + Cl", "reaction_enthalpy_kj_per_mol": 0}
{"substituent": "hydroxy", "molecule": "CC(O)Cl", "product": "CC(O)O + Cl", "reaction_enthalpy_kj_per_mol": 0}
{"substituent": "methylsulfonyl", "molecule": "CC(Cl)S(C)(=O)=O", "product": "CC(O)S(C)(=O)=O + Cl", "reaction_enthalpy_kj_per_mol": 2}
{"substituent": "carboxy", "molecule": "CC(Cl)C(=O)O", "product": "CC(O)C(=O)O + Cl", "reaction_enthalpy_kj_per_mol": 3}
{"substituent": "methoxycarbonyl", "molecule": "COC(=O)C(C)Cl", "product": "COC(=O)C(C)O + Cl", "reaction_enthalpy_kj_per_mol": 4}
{"substituent": "methoxy", "molecule": "COC(C)Cl", "product": "COC(C)O + Cl", "reaction_enthalpy_kj_per_mol": 5}
{"substituent": "acetyl", "molecule": "CC(=O)C(C)Cl", "product": "CC(=O)C(C)O + Cl", "reaction_enthalpy_kj_per_mol": 5}
{"substituent": "mercapto", "molecule": "CC(S)Cl", "product": "CC(O)S + Cl", "reaction_enthalpy_kj_per_mol": 7}
{"substituent": "trifluoromethyl", "molecule": "CC(Cl)C(F)(F)F", "product": "CC(O)C(F)(F)F + Cl", "reaction_enthalpy_kj_per_mol": 8}
{"substituent": "carboxymethyl", "molecule": "CC(Cl)CC(=O)O", "product": "CC(O)CC(=O)O + Cl", "reaction_enthalpy_kj_per_mol": 10}
{"substituent": "methoxymethyl", "molecule": "COCC(C)Cl", "product": "COCC(C)O + Cl", "reaction_enthalpy_kj_per_mol": 15}
{"substituent": "ethynyl", "molecule": "C#CC(C)Cl", "product": "C#CC(C)O + Cl", "reaction_enthalpy_kj_per_mol": 16}
{"substituent": "propargyl", "molecule": "C#CCC(C)Cl", "product": "C#CCC(C)O + Cl", "reaction_enthalpy_kj_per_mol": 16}
{"substituent": "4-nitrophenyl", "molecule": "CC(Cl)c1ccc([N+](=O)[O-])cc1", "product": "CC(O)c1ccc([N+](=O)[O-])cc1 + Cl", "reaction_enthalpy_kj_per_mol": 16}
{"substituent": "4-cyanophenyl", "molecule": "CC(Cl)c1ccc(C#N)cc1", "product": "CC(O)c1ccc(C#N)cc1 + Cl", "reaction_enthalpy_kj_per_mol": 16}
{"substituent": "4-pyridyl", "molecule": "CC(Cl)c1ccncc1", "product": "CC(O)c1ccncc1 + Cl", "reaction_enthalpy_kj_per_mol": 16}
{"substituent": "allyl", "molecule": "C=CCC(C)Cl", "product": "C=CCC(C)O + Cl", "reaction_enthalpy_kj_per_mol": 17}
{"substituent": "4-chlorophenyl", "molecule": "CC(Cl)c1ccc(Cl)cc1", "product": "CC(O)c1ccc(Cl)cc1 + Cl", "reaction_enthalpy_kj_per_mol": 17}
{"substituent": "phenyl", "molecule": "CC(Cl)c1ccccc1", "product": "CC(O)c1ccccc1 + Cl", "reaction_enthalpy_kj_per_mol": 18}
{"substituent": "4-methylphenyl", "molecule": "Cc1ccc(C(C)Cl)cc1", "product": "Cc1ccc(C(C)O)cc1 + Cl", "reaction_enthalpy_kj_per_mol": 18}
{"substituent": "2-hydroxyethyl", "molecule": "CC(Cl)CCO", "product": "CC(O)CCO + Cl", "reaction_enthalpy_kj_per_mol": 19}
{"substituent": "4-methoxyphenyl", "molecule": "COc1ccc(C(C)Cl)cc1", "product": "COc1ccc(C(C)O)cc1 + Cl", "reaction_enthalpy_kj_per_mol": 19}
{"substituent": "2-thienyl", "molecule": "CC(Cl)c1cccs1", "product": "CC(O)c1cccs1 + Cl", "reaction_enthalpy_kj_per_mol": 19}
{"substituent": "vinyl", "molecule": "C=CC(C)Cl", "product": "C=CC(C)O + Cl", "reaction_enthalpy_kj_per_mol": 20}
{"substituent": "cyclopropyl", "molecule": "CC(Cl)C1CC1", "product": "CC(O)C1CC1 + Cl", "reaction_enthalpy_kj_per_mol": 21}
{"substituent": "isopropenyl", "molecule": "C=C(C)C(C)Cl", "product": "C=C(C)C(C)O + Cl", "reaction_enthalpy_kj_per_mol": 21}
{"substituent": "tert-butyl", "molecule": "CC(Cl)C(C)(C)C", "product": "CC(O)C(C)(C)C + Cl", "reaction_enthalpy_kj_per_mol": 23}
{"substituent": "isopropyl", "molecule": "CC(C)C(C)Cl", "product": "CC(C)C(C)O + Cl", "reaction_enthalpy_kj_per_mol": 24}
{"substituent": "ethyl", "molecule": "CCC(C)Cl", "product": "CCC(C)O + Cl", "reaction_enthalpy_kj_per_mol": 24}
{"substituent": "dihydroxyboryl", "molecule": "CC(Cl)B(O)O", "product": "CC(O)B(O)O + Cl", "reaction_enthalpy_kj_per_mol": 27}
{"substituent": "H", "molecule": "CCCl (chloroethane)", "product": "CCO + Cl", "reaction_enthalpy_kj_per_mol": 27}
{"substituent": "dimethylphosphino", "molecule": "CC(Cl)P(C)C", "product": "CC(O)P(C)C + Cl", "reaction_enthalpy_kj_per_mol": 30}
{"substituent": "silyl", "molecule": "CC([SiH3])Cl", "product": "CC(O)[SiH3] + Cl", "reaction_enthalpy_kj_per_mol": 35}
{"substituent": "trimethylsilyl", "molecule": "CC(Cl)[Si](C)(C)C", "product": "CC(O)[Si](C)(C)C + Cl", "reaction_enthalpy_kj_per_mol": 38}